## Calculated heats of reaction (gas phase, 298.15 K, ±2 to 5 kJ/mol)

reaction: type, ΔH (kJ/mol), Gibbs energy of reaction (kJ/mol)
CC1NCCCC1Cl = CC1=CCCCN1 + Cl: loss of hydrogen chloride, 45.7, -1.7
CC1NCCCC1OC(=O)c1cccc2nc[nH]c12 + O[N+](=O)[O-] = CC1NCCCC1OC(=O)c1cccc2nc([N+](=O)[O-])[nH]c12 + O: nitration of the aromatic ring with nitric acid, -105.9, -99.4
CC1NCCCCCO1 + ClCl = CC1NC(Cl)CCCCO1 + Cl: chlorination of a saturated carbon, -139.8, -133.3
CC1OCC1[Si](C)(C)C + ClCl = CC1(Cl)OCC1[Si](C)(C)C + Cl: chlorination of a saturated carbon, -150.2, -145.0
CC1OCCC1(C)C#N + ClCl = CC1OCC(Cl)C1(C)C#N + Cl: chlorination of a saturated carbon, -117.4, -114.0
CC1OCCCCC1Cl + ClCl = CC1(Cl)OCCCCC1Cl + Cl: chlorination of a saturated carbon, -136.0, -131.0
CC1OCNCC1OC(F)(F)F + ClCl = FC(F)(F)OC1CNCOC1CCl + Cl: chlorination of a saturated carbon, -108.7, -106.5
CC1SC(C#N)CC1Cc1ccc2scnc2c1[N+](=O)[O-] + O = CC1SC(C(N)=O)CC1Cc1ccc2scnc2c1[N+](=O)[O-]: addition of water to the C≡N bond, -87.1, -40.3
CC1SCC1CCO = CC1SCC1CC=O + [H][H]: loss of hydrogen from the alcohol, 70.1, 33.8